**Reaction energies (computed, isolated molecules, 298.15 K, ±0.7 kcal/mol)**

| reaction | type | ΔH (kcal/mol) | ΔG (kcal/mol) |
| --- | --- | --- | --- |
| CC(=O)CSSCS(C)(=O)=O + C (methane) ⇌ CC (ethane) + CS(=O)(=O)CSSCC=O | exchange of groups with methane | 10.1 | 9.0 |
| CC(=O)CSSCS(C)(=O)=O + CN (methylamine) ⇌ CN=C(C)CSSCS(C)(=O)=O + O (water) | imine formation with methylamine | -2.1 | -1.3 |
| CC(=O)CSSCS(C)(=O)=O + [H][H] (hydrogen) ⇌ CC(O)CSSCS(C)(=O)=O | hydrogenation of the C=O bond | -14.2 | -5.7 |
| CC(=O)CSSCS(C)(=O)=O + C#N (hydrogen cyanide) ⇌ CC(O)(C#N)CSSCS(C)(=O)=O | addition of hydrogen cyanide to the carbonyl group | -12.6 | 0.0 |
| C#CC1COC(N)C1 + C (methane) ⇌ C#C (acetylene) + CC1COC(N)C1 | exchange of groups with methane | 6.4 | 6.3 |
| C#CC1COC(N)C1 + ClCl (chlorine) ⇌ C#CC1(Cl)COC(N)C1 + Cl (hydrogen chloride) | chlorination of a saturated carbon | -28.0 | -27.3 |
| C#CC1COC(N)C1 + ClCl (chlorine) ⇌ C#CC1COC(N)C1Cl + Cl (hydrogen chloride) | chlorination of a saturated carbon | -28.7 | -27.8 |
| C#CC1COC(N)C1 + [H][H] (hydrogen) ⇌ C=CC1COC(N)C1 | hydrogenation of the C#C bond to C=C | -40.7 | -32.1 |
| CCCCCCO ⇌ CCCCCC=O + [H][H] (hydrogen) | loss of hydrogen from the alcohol | 16.1 | 7.7 |
| CCCCCCO + ClCl (chlorine) ⇌ CCCC(Cl)CCO + Cl (hydrogen chloride) | chlorination of a saturated carbon | -32.1 | -31.3 |
| CCCCCCO + ClCl (chlorine) ⇌ CCCCC(Cl)CO + Cl (hydrogen chloride) | chlorination of a saturated carbon | -33.2 | -32.3 |
| CCCCCCO ⇌ C=CCCCC + O (water) | loss of water | 8.1 | -2.8 |
| O=C1OCC(F)C1Oc1ccccc1 + O[N+](=O)[O-] (nitric acid) ⇌ O=C1OCC(F)C1Oc1cccc([N+](=O)[O-])c1 + O (water) | nitration of the aromatic ring with nitric acid | -29.8 | -28.2 |
| O=C1OCC(F)C1Oc1ccccc1 + ClCl (chlorine) ⇌ O=C1OCC(F)C1Oc1cccc(Cl)c1 + Cl (hydrogen chloride) | chlorination of the aromatic ring | -29.1 | -28.4 |
| O=C1OCC(F)C1Oc1ccccc1 + ClCl (chlorine) ⇌ O=C1OC(Cl)C(F)C1Oc1ccccc1 + Cl (hydrogen chloride) | chlorination of a saturated carbon | -28.0 | -27.3 |
| O=C1OCC(F)C1Oc1ccccc1 + ClCl (chlorine) ⇌ O=C1OCC(F)C1Oc1ccccc1Cl + Cl (hydrogen chloride) | chlorination of the aromatic ring | -26.5 | -25.9 |
| CC(=O)NNC1OCCC1Cl ⇌ CC(=O)NNC1=CCCO1 + Cl (hydrogen chloride) | loss of hydrogen chloride | 12.2 | 1.7 |
| CC(=O)NNC1OCCC1Cl + C (methane) ⇌ CC (ethane) + O=CNNC1OCCC1Cl | exchange of groups with methane | 8.8 | 8.8 |
| CC(=O)NNC1OCCC1Cl + ClCl (chlorine) ⇌ O=C(CCl)NNC1OCCC1Cl + Cl (hydrogen chloride) | chlorination of a saturated carbon | -26.0 | -24.7 |
| CC(=O)NNC1OCCC1Cl + ClCl (chlorine) ⇌ CC(=O)NNC1OCCC1(Cl)Cl + Cl (hydrogen chloride) | chlorination of a saturated carbon | -26.5 | -25.5 |
| COC(=O)CSSCC(C)(C)C + C (methane) ⇌ CC(C)C (isobutane) + CCSSCC(=O)OC | exchange of groups with methane | 4.7 | 2.3 |
| COC(=O)CSSCC(C)(C)C + ClCl (chlorine) ⇌ COC(=O)C(Cl)SSCC(C)(C)C + Cl (hydrogen chloride) | chlorination of a saturated carbon | -24.3 | -23.6 |
| COC(=O)CSSCC(C)(C)C + [H][H] (hydrogen) ⇌ CC(C)(C)CS + COC(=O)CS | cleavage of the disulfide with hydrogen | -4.3 | -8.9 |
| COC(=O)CSSCC(C)(C)C + ClCl (chlorine) ⇌ CC(C)(C)CSSCC(=O)OCCl + Cl (hydrogen chloride) | chlorination of a saturated carbon | -27.5 | -26.7 |
| O=C(O)c1cccc(Cl)n1 + ClCl (chlorine) ⇌ O=C(O)c1ccc(Cl)c(Cl)n1 + Cl (hydrogen chloride) | chlorination of the aromatic ring | -25.9 | -25.4 |
| O=C(O)c1cccc(Cl)n1 + ClCl (chlorine) ⇌ O=C(O)c1nc(Cl)ccc1Cl + Cl (hydrogen chloride) | chlorination of the aromatic ring | -22.5 | -22.0 |
| O=C(O)c1cccc(Cl)n1 + CO (methanol) ⇌ COC(=O)c1cccc(Cl)n1 + O (water) | esterification with methanol | -2.3 | -1.4 |
| O=C(O)c1cccc(Cl)n1 + O[N+](=O)[O-] (nitric acid) ⇌ O=C(O)c1nc(Cl)ccc1[N+](=O)[O-] + O (water) | nitration of the aromatic ring with nitric acid | -17.7 | -16.6 |
| C=C(C)CC(=O)CC(O)C1CC1 + ClCl (chlorine) ⇌ C=C(C)CC(=O)C(Cl)C(O)C1CC1 + Cl (hydrogen chloride) | chlorination of a saturated carbon | -26.4 | -25.4 |
| C=C(C)CC(=O)CC(O)C1CC1 + C (methane) ⇌ C=C(C)CC + O=CCC(O)C1CC1 | exchange of groups with methane | 9.7 | 7.2 |
| C=C(C)CC(=O)CC(O)C1CC1 + O (water) ⇌ CC(C)(O)CC(=O)CC(O)C1CC1 | addition of water to the C=C bond | -15.1 | -3.0 |
| C=C(C)CC(=O)CC(O)C1CC1 ⇌ C=C(C)CC(=O)CC=C1CC1 + O (water) | loss of water | 22.2 | 10.0 |
| Nc1cccc(C(=O)OCC2CC2)c1 + O (water) ⇌ Nc1cccc(C(=O)O)c1 + OCC1CC1 (hydroxymethylcyclopropane) | hydrolysis of the C(=O)-O bond | 4.2 | 2.3 |
| Nc1cccc(C(=O)OCC2CC2)c1 + C (methane) ⇌ Cc1cccc(N)c1 + O=COCC1CC1 | exchange of groups with methane | 10.3 | 7.0 |
| Nc1cccc(C(=O)OCC2CC2)c1 + [H][H] (hydrogen) ⇌ CC(C)COC(=O)c1cccc(N)c1 | opening of the three-membered ring with hydrogen | -38.1 | -30.1 |
| Nc1cccc(C(=O)OCC2CC2)c1 + ClCl (chlorine) ⇌ Nc1ccc(Cl)c(C(=O)OCC2CC2)c1 + Cl (hydrogen chloride) | chlorination of the aromatic ring | -24.1 | -23.5 |
| CCc1cc(CN)nc(NC(C)=O)c1 + C (methane) ⇌ CC (ethane) + CCc1cc(CN)nc(NC=O)c1 | exchange of groups with methane | 8.8 | 8.7 |
| CCc1cc(CN)nc(NC(C)=O)c1 + ClCl (chlorine) ⇌ CCc1cc(CN)nc(NC(=O)CCl)c1 + Cl (hydrogen chloride) | chlorination of a saturated carbon | -26.4 | -25.1 |
| CCc1cc(CN)nc(NC(C)=O)c1 + ClCl (chlorine) ⇌ CC(=O)Nc1cc(C(C)Cl)cc(CN)n1 + Cl (hydrogen chloride) | chlorination of a saturated carbon | -29.5 | -28.5 |
| C=CC=C(C=C)C(=O)CC + O (water) ⇌ C=CC(O)C(C=C)C(=O)CC | addition of water to the C=C bond | -3.5 | 7.3 |
| C=CC=C(C=C)C(=O)CC + O (water) ⇌ C=CC=C(CCO)C(=O)CC | addition of water to the C=C bond | -9.4 | 2.1 |
| C=CC=C(C=C)C(=O)CC + C=CC=C (1,3-butadiene) ⇌ C=CC(=CC1CC=CCC1)C(=O)CC | Diels-Alder reaction with 1,3-butadiene | -35.8 | -21.7 |
| C=CC=C(C=C)C(=O)CC + BrBr (bromine) ⇌ C=CC=C(C(=O)CC)C(Br)CBr | addition of bromine to the C=C bond | -27.5 | -15.8 |